**Isomers (calculated, isolated molecules, 298.15 K)**

**C10H20O4 (±0.03 eV)**

| isomer | relative enthalpy (eV) |
| --- | --- |
| COC(COC(C)=O)(OC)C(C)(C)C | 0.382 |
| COC(CC(=O)O)(CC(C)(C)C)OC | 0.000 |

**C20H33NO2S (±0.015 eV)**

| isomer | relative enthalpy (eV) |
| --- | --- |
| C=C[C@@]12CC[C@H](CSC3CCC3)N[C@@H]1[C@@H](C(C)(C)C)[C@@H](C(=O)O)C2 | 0.232 |
| C=C[C@@]12CC[C@@H](CSC3CCC3)N[C@@H]1[C@H](C(C)(C)C)[C@H](C(=O)O)C2 | 0.225 |
| C=C[C@@]12CC[C@@H](CSC3CCC3)N[C@H]1[C@H](C(C)(C)C)[C@H](C(=O)O)C2 | 0.208 |
| C=C[C@@]12CC[C@H](CSC3CCC3)N[C@@H]1[C@@H](C(C)(C)C)[C@H](C(=O)O)C2 | 0.000 |

**C12H10N2O2 (±0.011 eV)**

| isomer | relative enthalpy (eV) |
| --- | --- |
| O=C[C@@H]1C[C@@H]1Oc1cccc2ncncc12 | 0.066 |
| O=C[C@@H]1C[C@H]1Oc1cccc2ncncc12 | 0.000 |

**C16H20N2O2 (±0.013 eV)**

| isomer | relative enthalpy (eV) |
| --- | --- |
| O=C(O[C@@H]1Cc2cnccc21)[C@H]1CN[C@@H]2CCCC[C@@H]12 | 0.043 |
| O=C(O[C@@H]1Cc2cnccc21)[C@@H]1CN[C@@H]2CCCC[C@@H]21 | 0.016 |
| O=C(O[C@@H]1Cc2cnccc21)[C@@H]1CN[C@H]2CCCC[C@@H]21 | 0.010 |
| O=C(O[C@@H]1Cc2cnccc21)[C@@H]1CN[C@H]2CCCC[C@H]21 | 0.000 |

**C9H12N2O3 (±0.01 eV)**

| isomer | relative enthalpy (eV) |
| --- | --- |
| CO[C@@]1(C#N)NCC[C@@H](C=O)[C@@H]1C=O | 0.034 |
| CO[C@@]1(C#N)NCC[C@H](C=O)[C@@H]1C=O | 0.011 |
| CO[C@@]1(C#N)NCC[C@@H](C=O)[C@H]1C=O | 0.010 |
| CO[C@@]1(C#N)NCC[C@H](C=O)[C@H]1C=O | 0.000 |

**C6H9NO4 (±0.02 eV)**

| isomer | relative enthalpy (eV) |
| --- | --- |
| C=CCCC(=O)[C@@H](O)[N+](=O)[O-] | 3.781 |
| COC(=O)C[C@@](O)(C#N)OC | 0.864 |
| C=CCNC(=O)OCC(=O)O | 0.000 |

**C13H12O (±0.01 eV)**

| isomer | relative enthalpy (eV) |
| --- | --- |
| O=C/C=C/C=C\C=C/c1ccccc1 | 0.188 |
| O=C/C=C/C=C/C=C\c1ccccc1 | 0.109 |
| O=C/C=C/C=C\C=C\c1ccccc1 | 0.074 |
| O=C/C=C/C=C/C=C/c1ccccc1 | 0.000 |

**C13H18F2N2OS (±0.013 eV)**

| isomer | relative enthalpy (eV) |
| --- | --- |
| C[C@@H]1CC[C@](NC(=O)Nc2cccs2)(C(C)(F)F)C1 | 0.054 |
| C[C@@H]1CC[C@@](NC(=O)Nc2cccs2)(C(C)(F)F)C1 | 0.000 |